**Conformers (computed, isolated molecules, atoms numbered as in the SMILES, hydrogens last, ±0.1 kcal/mol)**

**C=CCCC(=O)O[C@@H](C=C)C(N)=O**

| conformer | shape | relative energy (kcal/mol) |
| --- | --- | --- |
| 1 | C1-C2-C3-C4 127°; C2-C3-C4-C5 -62°; C3-C4-C5-O6 143°; C4-C5-O7-C8 -174°; C5-O7-C8-C9 156° | 0.00 |
| 2 | C1-C2-C3-C4 109°; C2-C3-C4-C5 -59°; C3-C4-C5-O6 123°; C4-C5-O7-C8 179°; C5-O7-C8-C9 155°; hydrogen bond N12-H···O6 2.14 Å | 0.34 |
| 3 | C1-C2-C3-C4 2°; C2-C3-C4-C5 68°; C3-C4-C5-O6 40°; C4-C5-O7-C8 -177°; C5-O7-C8-C9 151°; hydrogen bond N12-H···O6 2.09 Å | 0.61 |
| 4 | C1-C2-C3-C4 -114°; C2-C3-C4-C5 68°; C3-C4-C5-O6 60°; C4-C5-O7-C8 -175°; C5-O7-C8-C9 157° | 1.08 |
| 5 | C1-C2-C3-C4 119°; C2-C3-C4-C5 178°; C3-C4-C5-O6 3°; C4-C5-O7-C8 -178°; C5-O7-C8-C9 150° | 1.38 |

**C=CCCC(=O)O[C@@H](C=C)CC**

| conformer | shape | relative energy (kcal/mol) |
| --- | --- | --- |
| 1 | C1-C2-C3-C4 2°; C2-C3-C4-C5 69°; C3-C4-C5-O6 42°; C4-C5-O7-C8 179°; C5-O7-C8-C9 155° | 0.00 |
| 2 | C1-C2-C3-C4 106°; C2-C3-C4-C5 -70°; C3-C4-C5-O6 -39°; C4-C5-O7-C8 178°; C5-O7-C8-C9 92° | 0.01 |
| 3 | C1-C2-C3-C4 110°; C2-C3-C4-C5 -68°; C3-C4-C5-O6 -41°; C4-C5-O7-C8 179°; C5-O7-C8-C9 155° | 0.23 |
| 4 | C1-C2-C3-C4 0°; C2-C3-C4-C5 -180°; C3-C4-C5-O6 1°; C4-C5-O7-C8 -179°; C5-O7-C8-C9 154° | 0.32 |
| 5 | C1-C2-C3-C4 118°; C2-C3-C4-C5 178°; C3-C4-C5-O6 -1°; C4-C5-O7-C8 -180°; C5-O7-C8-C9 154° | 0.50 |